Computed electron affinities of radicals (gas phase, 298.15 K, machine-learned potential, ±1.9 kJ/mol)

radical: anion, electron affinity (kJ/mol)
[O]C(=O)n1cnnc1: O=C([O-])n1cnnc1, 470
[CH2]C(=O)CSCF: [CH2-]C(=O)CSCF, 221
CC(=O)[CH]SCF: CC(=O)[CH-]SCF, 210
[O]B(O)OCCl: [O-]B(O)OCCl, 361
OCc1cscc1[S]: OCc1cscc1[S-], 257
C[N]C(=O)C(N)Br: C[N-]C(=O)C(N)Br, 302
CC(C)C([O])C(O)CF: CC(C)C([O-])C(O)CF, 276
CC(C)C(O)C([O])CF: CC(C)C(O)C([O-])CF, 273
[NH]CC1CCCO1: [NH-]CC1CCCO1, 84
COCCCCC[S]: COCCCCC[S-], 201
CC1C[C](O)C(=O)O1: CC1C[C-](O)C(=O)O1, 120
CC1CC([O])C(=O)O1: CC1CC([O-])C(=O)O1, 251
COC(=O)[C]1C=C1C=O: COC(=O)[C-]1C=C1C=O, 152